# Calculated torsional energies of CC#CC(=O)O (isolated molecules, the rest relaxed at each angle, atoms numbered as in the SMILES, hydrogens last, ±0.1 kcal/mol)

C3-C4-O6-H10 angle (degrees)	torsional energy (kcal/mol)
-150	2.7
-120	8.5
-90	11.6
-60	8.9
-30	4.6
0	2.8
30	4.6
60	8.9
90	11.6
120	8.5
150	2.7
180	0.0